# Computed reaction enthalpies from bond strengths (isolated molecules, 298.15 K, bond dissociation enthalpies in kJ/mol, ±2 kJ/mol)

CCCc1cccc(C(=O)O)c1 + hydrogen, [H][H] -> Cc1cccc(C(=O)O)c1 + ethane, CC
Broken: C-C in CCCc1cccc(C(=O)O)c1 324, H-H in hydrogen, [H][H] 435
Formed: C-H in Cc1cccc(C(=O)O)c1 376, C-H in ethane, CC 423
ΔH = 759 - 799 = -40 kJ/mol